Computed tautomeric equilibria (isolated molecules, 298.15 K, from a machine-learned potential, ±1.7 kJ/mol)

tautomer A: tautomer B; ΔH (A to B) (kJ/mol); ΔG (A to B) (kJ/mol); B at equilibrium (%)
CC(C)(Cl)C=[N+]([O-])O: CC(C)(Cl)C[N+](=O)[O-]; -53; -53; >99
COC(O)=COCSC: COC(=O)COCSC; -105; -104; >99
CC(=S)OC=[N+]([O-])O: CC(=S)OC[N+](=O)[O-]; -69; -67; >99
C=C(S)OC[N+](=O)[O-]: CC(=S)OC[N+](=O)[O-]; -62; -62; >99
C=C(S)OC=[N+]([O-])O: CC(=S)OC[N+](=O)[O-]; -128; -125; >99
N#CC1CC(S)=C(O)O1: N#CC1CC(S)C(=O)O1; -77; -77; >99
N#CC1CC(=S)C(O)O1: N#CC1CC(S)C(=O)O1; -96; -95; >99
N#CC1C=C(S)C(O)O1: N#CC1CC(S)C(=O)O1; -87; -85; >99
Cc1coc(=S)[nH]1: Cc1coc(S)n1; 9; 7; 6
CCCCC(C)=C(C)O: CCCCC(C)C(C)=O; -46; -47; >99
C=C(O)C(C)CCCC: CCCCC(C)C(C)=O; -50; -53; >99
NC1C=CNC1=NO: Nc1cc[nH]c1NO; -4; -7; 95
NC1C=CN=C1NO: Nc1cc[nH]c1NO; -42; -46; >99
NC1C=CNC1N=O: Nc1cc[nH]c1NO; -96; -100; >99
OC(O)=C1CCCCS1: O=C(O)C1CCCCS1; -75; -76; >99
NCNC(O)C(N)C=O: NCNC(=O)C(N)CO; -85; -82; >99
NCNC(O)=C(N)CO: NCNC(=O)C(N)CO; -112; -110; >99
NCNC(O)C(N)=CO: NCNC(=O)C(N)CO; -108; -108; >99
NCN=C(O)C(N)CO: NCNC(=O)C(N)CO; -56; -56; >99
OC=C1C=NC(=S)C=N1: O=Cc1cnc(S)cn1; -68; -71; >99
O=CC1C=NC(=S)C=N1: O=Cc1cnc(S)cn1; -121; -120; >99
O=Cc1c[nH]c(=S)cn1: O=Cc1cnc(S)cn1; -5; -7; 95
CN(C)C(O)=CCCO: CN(C)C(=O)CCCO; -94; -96; >99
C=CC(O)=C[SiH3]: C=CC(=O)C[SiH3]; -30; -33; >99